# Computed reaction enthalpies from bond strengths (isolated molecules, 298.15 K, bond dissociation enthalpies in kJ/mol, ±1.9 kJ/mol)

NC(=O)CC=CCl + ammonia (N) -> hydrazine (NN) + O=CCC=CCl
Broken: N-C in NC(=O)CC=CCl 416, N-H in ammonia (N) 449
Formed: N-N in hydrazine (NN) 274, C-H in O=CCC=CCl 376
ΔH = 865 - 650 = 215 kJ/mol